Calculated proton affinities (isolated molecules, 298.15 K, ±2 kJ/mol):

**CC(=O)CC(CO)CC(F)(F)F**

ion formed	atom	proton affinity (kJ/mol)
CC(=[OH+])CC(CO)CC(F)(F)F	O	839.8

**COC(=O)c1ccc(C(N)=O)cc1**

ion formed	atom	proton affinity (kJ/mol)
COC(=O)c1ccc(C(N)=[OH+])cc1	O	882.4
COC(=[OH+])c1ccc(C(N)=O)cc1	O	836.3
C[OH+]C(=O)c1ccc(C(N)=O)cc1	O	745.6

**COC(=O)C(Oc1nccc(S(N)(=O)=O)n1)c1ccccc1**

ion formed	atom	proton affinity (kJ/mol)
COC(=O)C(Oc1nccc(S(N)(=O)=O)[nH+]1)c1ccccc1	N	916.3
COC(=O)C(Oc1nc(S(N)(=O)=O)cc[nH+]1)c1ccccc1	N	913.5
COC(=O)C(Oc1nccc(S(N)(=O)=[OH+])n1)c1ccccc1	O	830.2
C[OH+]C(=O)C(Oc1nccc(S(N)(=O)=O)n1)c1ccccc1	O	822.6
COC(=O)C([OH+]c1nccc(S(N)(=O)=O)n1)c1ccccc1	O	807.8